# Conformers of CO[C@@H]1[C@@H](S(=O)(=O)c2nccnn2)CS[C@@]1(C#N)C(C)=O, computed (gas phase, atoms numbered as in the SMILES, hydrogens last, from a machine-learned potential, ±0.1 kcal/mol)

conformer: shape | relative energy (kcal/mol)
1: C1-O2-C3-C4 -130°; C3-C4-S5-O6 173°; C4-S5-C8-N9 -54°; S15-C16-C19-C20 -74° | 0.00
2: C1-O2-C3-C4 -165°; C3-C4-S5-O6 38°; C4-S5-C8-N9 132°; S15-C16-C19-C20 -77° | 0.53
3: C1-O2-C3-C4 -132°; C3-C4-S5-O6 170°; C4-S5-C8-N9 129°; S15-C16-C19-C20 -74° | 0.57
4: C1-O2-C3-C4 -149°; C3-C4-S5-O6 171°; C4-S5-C8-N9 129°; S15-C16-C19-C20 -75° | 0.67
5: C1-O2-C3-C4 -159°; C3-C4-S5-O6 42°; C4-S5-C8-N9 -56°; S15-C16-C19-C20 67° | 2.18